## Computed enthalpies of isomers of C12H23NOS2Si (gas phase, 298.15 K, from a machine-learned potential, ±1.1 kJ/mol)

| isomer | enthalpy above the lowest of these (kJ/mol) |
| --- | --- |
| C[Si](C)(CS)[C@]1(/C=N\O)CC[C@@H]2SCC[C@H]2C1 | 18 |
| C[Si](C)(CS)[C@]1(/C=N/O)CC[C@@H]2SCC[C@H]2C1 | 17 |
| C[Si](C)(CS)[C@]1(/C=N/O)CC[C@@H]2SCC[C@@H]2C1 | 8 |
| C[Si](C)(CS)[C@]1(/C=N/O)CC[C@H]2SCC[C@H]2C1 | 0 |